# Bond strengths (computed, isolated molecules, 298.15 K, from a machine-learned potential, ±0.02 eV)

## C=C(NN)N1CC1

{"bond": "N-N", "radicals_formed": "C=C([NH])N1CC1 + [NH2]", "bond_dissociation_enthalpy_ev": 2.201}
{"bond": "N-H", "radicals_formed": "C=C([N]N)N1CC1 + [H]", "bond_dissociation_enthalpy_ev": 3.182}
{"bond": "C-N", "radicals_formed": "C=[C]N1CC1 + [NH]N", "bond_dissociation_enthalpy_ev": 3.504}
{"bond": "N-H", "radicals_formed": "C=C(N[NH])N1CC1 + [H]", "bond_dissociation_enthalpy_ev": 3.511}
{"bond": "C-N", "radicals_formed": "C=[C]NN + C1C[N]1", "bond_dissociation_enthalpy_ev": 3.964}
{"bond": "C-H", "radicals_formed": "C=C(NN)N1[CH]C1 + [H]", "bond_dissociation_enthalpy_ev": 4.562}
{"bond": "C-H", "radicals_formed": "[CH]=C(NN)N1CC1 + [H]", "bond_dissociation_enthalpy_ev": 4.944}

## C=C(NO)C1CSCO1

{"bond": "N-O", "radicals_formed": "C=C([NH])C1CSCO1 + [OH]", "bond_dissociation_enthalpy_ev": 2.154}
{"bond": "O-H", "radicals_formed": "C=C(N[O])C1CSCO1 + [H]", "bond_dissociation_enthalpy_ev": 3.178}
{"bond": "N-H", "radicals_formed": "C=C([N]O)C1CSCO1 + [H]", "bond_dissociation_enthalpy_ev": 3.259}
{"bond": "C-N", "radicals_formed": "C=[C]C1CSCO1 + [NH]O", "bond_dissociation_enthalpy_ev": 3.682}
{"bond": "C-H", "radicals_formed": "C=C(NO)[C]1CSCO1 + [H]", "bond_dissociation_enthalpy_ev": 3.685}
{"bond": "C-H", "radicals_formed": "C=C(NO)C1CS[CH]O1 + [H]", "bond_dissociation_enthalpy_ev": 3.951}
{"bond": "C-H", "radicals_formed": "C=C(NO)C1[CH]SCO1 + [H]", "bond_dissociation_enthalpy_ev": 4.018}
{"bond": "C-C", "radicals_formed": "C=[C]NO + [CH]1CSCO1", "bond_dissociation_enthalpy_ev": 4.195}
{"bond": "C-H", "radicals_formed": "[CH]=C(NO)C1CSCO1 + [H]", "bond_dissociation_enthalpy_ev": 4.978}

## C=C(OC)C1(F)CCO1

{"bond": "C-O", "radicals_formed": "C=C([O])C1(F)CCO1 + [CH3]", "bond_dissociation_enthalpy_ev": 2.749}
{"bond": "C-H", "radicals_formed": "C=C(OC)C1(F)C[CH]O1 + [H]", "bond_dissociation_enthalpy_ev": 4.268}
{"bond": "C-H", "radicals_formed": "[CH2]OC(=C)C1(F)CCO1 + [H]", "bond_dissociation_enthalpy_ev": 4.274}
{"bond": "C-O", "radicals_formed": "C=[C]C1(F)CCO1 + C[O]", "bond_dissociation_enthalpy_ev": 4.399}
{"bond": "C-C", "radicals_formed": "C=[C]OC + F[C]1CCO1", "bond_dissociation_enthalpy_ev": 4.429}
{"bond": "C-H", "radicals_formed": "C=C(OC)C1(F)[CH]CO1 + [H]", "bond_dissociation_enthalpy_ev": 4.515}
{"bond": "C-F", "radicals_formed": "C=C(OC)[C]1CCO1 + [F]", "bond_dissociation_enthalpy_ev": 4.686}
{"bond": "C-H", "radicals_formed": "[CH]=C(OC)C1(F)CCO1 + [H]", "bond_dissociation_enthalpy_ev": 4.905}

## C=C(S)c1cc(S)co1

{"bond": "S-H", "radicals_formed": "C=C(S)c1cc([S])co1 + [H]", "bond_dissociation_enthalpy_ev": 3.379}
{"bond": "C-S", "radicals_formed": "C=[C]c1cc(S)co1 + [SH]", "bond_dissociation_enthalpy_ev": 3.460}
{"bond": "S-H", "radicals_formed": "C=C([S])c1cc(S)co1 + [H]", "bond_dissociation_enthalpy_ev": 3.500}
{"bond": "C-S", "radicals_formed": "C=C(S)c1c[c]co1 + [SH]", "bond_dissociation_enthalpy_ev": 4.073}
{"bond": "C-H", "radicals_formed": "[CH]=C(S)c1cc(S)co1 + [H]", "bond_dissociation_enthalpy_ev": 4.880}
{"bond": "C-H", "radicals_formed": "C=C(S)c1[c]c(S)co1 + [H]", "bond_dissociation_enthalpy_ev": 5.224}
{"bond": "C-H", "radicals_formed": "C=C(S)c1cc(S)[c]o1 + [H]", "bond_dissociation_enthalpy_ev": 5.232}
{"bond": "C-C", "radicals_formed": "C=[C]S + Sc1c[c]oc1", "bond_dissociation_enthalpy_ev": 5.242}

## C=C(SCN)C1CC1

{"bond": "C-S", "radicals_formed": "C=C([S])C1CC1 + [CH2]N", "bond_dissociation_enthalpy_ev": 2.720}
{"bond": "C-N", "radicals_formed": "[CH2]SC(=C)C1CC1 + [NH2]", "bond_dissociation_enthalpy_ev": 3.473}
{"bond": "C-S", "radicals_formed": "C=[C]C1CC1 + NC[S]", "bond_dissociation_enthalpy_ev": 3.607}
{"bond": "C-H", "radicals_formed": "C=C(S[CH]N)C1CC1 + [H]", "bond_dissociation_enthalpy_ev": 3.926}
{"bond": "C-H", "radicals_formed": "C=C(SCN)[C]1CC1 + [H]", "bond_dissociation_enthalpy_ev": 4.178}
{"bond": "N-H", "radicals_formed": "C=C(SC[NH])C1CC1 + [H]", "bond_dissociation_enthalpy_ev": 4.369}
{"bond": "C-C", "radicals_formed": "C=[C]SCN + [CH]1CC1", "bond_dissociation_enthalpy_ev": 4.450}
{"bond": "C-H", "radicals_formed": "C=C(SCN)C1[CH]C1 + [H]", "bond_dissociation_enthalpy_ev": 4.724}
{"bond": "C-H", "radicals_formed": "[CH]=C(SCN)C1CC1 + [H]", "bond_dissociation_enthalpy_ev": 4.807}

## C=CC(C)c1cccs1

{"bond": "C-C", "radicals_formed": "C=C[CH]c1cccs1 + [CH3]", "bond_dissociation_enthalpy_ev": 2.897}
{"bond": "C-H", "radicals_formed": "C=C[C](C)c1cccs1 + [H]", "bond_dissociation_enthalpy_ev": 3.345}
{"bond": "C-C", "radicals_formed": "[CH]=C + C[CH]c1cccs1", "bond_dissociation_enthalpy_ev": 3.640}
{"bond": "C-C", "radicals_formed": "C=C[CH]C + [c]1cccs1", "bond_dissociation_enthalpy_ev": 3.971}
{"bond": "C-H", "radicals_formed": "[CH2]C(C=C)c1cccs1 + [H]", "bond_dissociation_enthalpy_ev": 4.426}
{"bond": "C-H", "radicals_formed": "C=[C]C(C)c1cccs1 + [H]", "bond_dissociation_enthalpy_ev": 4.693}
{"bond": "C-H", "radicals_formed": "[CH]=CC(C)c1cccs1 + [H]", "bond_dissociation_enthalpy_ev": 4.808}
{"bond": "C-H", "radicals_formed": "C=CC(C)c1c[c]cs1 + [H]", "bond_dissociation_enthalpy_ev": 4.995}
{"bond": "C-H", "radicals_formed": "C=CC(C)c1[c]ccs1 + [H]", "bond_dissociation_enthalpy_ev": 4.999}
{"bond": "C-H", "radicals_formed": "C=CC(C)c1cc[c]s1 + [H]", "bond_dissociation_enthalpy_ev": 5.092}

## C=CC(O)c1nncs1

{"bond": "C-H", "radicals_formed": "C=C[C](O)c1nncs1 + [H]", "bond_dissociation_enthalpy_ev": 3.028}
{"bond": "C-O", "radicals_formed": "C=C[CH]c1nncs1 + [OH]", "bond_dissociation_enthalpy_ev": 3.171}
{"bond": "C-C", "radicals_formed": "[CH]=C + O[CH]c1nncs1", "bond_dissociation_enthalpy_ev": 3.760}
{"bond": "C-C", "radicals_formed": "C=C[CH]O + [c]1nncs1", "bond_dissociation_enthalpy_ev": 3.773}
{"bond": "O-H", "radicals_formed": "C=CC([O])c1nncs1 + [H]", "bond_dissociation_enthalpy_ev": 4.699}
{"bond": "C-H", "radicals_formed": "C=[C]C(O)c1nncs1 + [H]", "bond_dissociation_enthalpy_ev": 4.784}
{"bond": "C-H", "radicals_formed": "[CH]=CC(O)c1nncs1 + [H]", "bond_dissociation_enthalpy_ev": 4.839}
{"bond": "C-H", "radicals_formed": "C=CC(O)c1nn[c]s1 + [H]", "bond_dissociation_enthalpy_ev": 4.943}

## C=CC(O)c1nnns1

{"bond": "C-H", "radicals_formed": "C=C[C](O)c1nnns1 + [H]", "bond_dissociation_enthalpy_ev": 3.006}
{"bond": "C-O", "radicals_formed": "C=C[CH]c1nnns1 + [OH]", "bond_dissociation_enthalpy_ev": 3.156}
{"bond": "C-C", "radicals_formed": "[CH]=C + O[CH]c1nnns1", "bond_dissociation_enthalpy_ev": 3.539}
{"bond": "C-C", "radicals_formed": "C=C[CH]O + [c]1nnns1", "bond_dissociation_enthalpy_ev": 3.823}
{"bond": "O-H", "radicals_formed": "C=CC([O])c1nnns1 + [H]", "bond_dissociation_enthalpy_ev": 4.693}
{"bond": "C-H", "radicals_formed": "C=[C]C(O)c1nnns1 + [H]", "bond_dissociation_enthalpy_ev": 4.807}
{"bond": "C-H", "radicals_formed": "[CH]=CC(O)c1nnns1 + [H]", "bond_dissociation_enthalpy_ev": 4.844}